Bond dissociation enthalpy by substituent, computed (isolated molecules, 298.15 K, ±0.5 kcal/mol)

| substituent | molecule | product | bond dissociation enthalpy (kcal/mol) |
| --- | --- | --- | --- |
| 2-thienyl | C[Si](C)(C)CSCc1cccs1 | C[Si](C)(C)C[S] + [CH2]c1cccs1 | 57.1 |
| 4-aminophenyl | C[Si](C)(C)CSCc1ccc(N)cc1 | C[Si](C)(C)C[S] + [CH2]c1ccc(N)cc1 | 59.0 |
| 4-fluorophenyl | C[Si](C)(C)CSCc1ccc(F)cc1 | C[Si](C)(C)C[S] + [CH2]c1ccc(F)cc1 | 59.9 |
| acetyl | CC(=O)CSC[Si](C)(C)C | [CH2]C(C)=O + C[Si](C)(C)C[S] | 65.8 |
| dimethylphosphino | CP(C)CSC[Si](C)(C)C | [CH2]P(C)C + C[Si](C)(C)C[S] | 66.5 |
| H | CSC[Si](C)(C)C | [CH3] + C[Si](C)(C)C[S] | 70.4 |
| chloromethyl | C[Si](C)(C)CSCCCl | C[Si](C)(C)C[S] + [CH2]CCl | 70.6 |